## Reaction thermochemistry (computed, isolated molecules, 298.15 K, from a machine-learned potential, ±3 kJ/mol)

reaction	type	reaction enthalpy (kJ/mol)	ΔG (kJ/mol)
CC(=O)n1nccc1Cl + [H][H] = CC(O)n1nccc1Cl	hydrogenation of the C=O bond	-52.1	-15.3
CC(=O)n1nccc1Cl + O[N+](=O)[O-] = CC(=O)n1nc([N+](=O)[O-])cc1Cl + O	nitration of the aromatic ring with nitric acid	-102.0	-96.7
CC(=O)n1nccc1Cl + CO = COC(C)(O)n1nccc1Cl	addition of methanol to the carbonyl group	-31.6	24.7
CC(=O)n1nccc1Cl + C#N = CC(O)(C#N)n1nccc1Cl	addition of hydrogen cyanide to the carbonyl group	-8.3	40.8
C#CCNC(=O)c1cccc(C(=O)OC)c1 + ClCl = C#CCNC(=O)c1cc(Cl)cc(C(=O)OC)c1 + Cl	chlorination of the aromatic ring	-118.9	-116.6
C#CCNC(=O)c1cccc(C(=O)OC)c1 + ClCl = C#CCNC(=O)c1ccc(Cl)c(C(=O)OC)c1 + Cl	chlorination of the aromatic ring	-99.9	-97.3
C#CCNC(=O)c1cccc(C(=O)OC)c1 + O[N+](=O)[O-] = C#CCNC(=O)c1ccc([N+](=O)[O-])c(C(=O)OC)c1 + O	nitration of the aromatic ring with nitric acid	-94.8	-88.4
C#CCNC(=O)c1cccc(C(=O)OC)c1 + ClCl = C#CCNC(=O)c1cccc(C(=O)OCCl)c1 + Cl	chlorination of a saturated carbon	-112.3	-106.9
CSC1CC(=O)N(N)C1 + OO = CS(=O)C1CC(=O)N(N)C1 + O	oxidation of the sulfur atom with hydrogen peroxide	-219.3	-211.4
CSC1CC(=O)N(N)C1 + ClCl = NN1CC(SCCl)CC1=O + Cl	chlorination of a saturated carbon	-113.6	-109.5
CSC1CC(=O)N(N)C1 + ClCl = CSC1CC(=O)N(N)C1Cl + Cl	chlorination of a saturated carbon	-139.1	-137.1
C=CCC(F)C#CC + Br = CC#CC(F)CC(C)Br	addition of hydrogen bromide to the C=C bond	-84.3	-37.5
C=CCC(F)C#CC + C=CC=C = CC#CC(F)CC1CC=CCC1	Diels-Alder reaction with 1,3-butadiene	-166.0	-103.0
C=CCC(F)C#CC + [H][H] = CC#CC(F)CCC	hydrogenation of the C=C bond	-127.5	-91.5
C=CCC(F)C#CC + [H][H] = C=CCC(F)C=CC	hydrogenation of the C#C bond to C=C	-173.2	-132.9
Nc1cnc(N)cn1 + O[N+](=O)[O-] = Nc1cnc(N)c([N+](=O)[O-])n1 + O	nitration of the aromatic ring with nitric acid	-127.8	-121.6
Nc1cnc(N)cn1 + ClCl = Nc1cnc(N)c(Cl)n1 + Cl	chlorination of the aromatic ring	-133.2	-130.5
CC(=O)CN=C=S + C#N = CC(O)(C#N)CN=C=S	addition of hydrogen cyanide to the carbonyl group	-47.7	2.8
CC(=O)CN=C=S + ClCl = CC(=O)C(Cl)N=C=S + Cl	chlorination of a saturated carbon	-109.9	-105.3
CC(=O)CN=C=S + C = CC(C)=O + CN=C=S	exchange of groups with methane	6.9	-3.3
CC(=O)CN=C=S + ClCl = O=C(CCl)CN=C=S + Cl	chlorination of a saturated carbon	-101.2	-96.5
NC(=O)C1CCN(C(N)=O)C1 + C = CC1CCN(C(N)=O)C1 + NC=O	exchange of groups with methane	38.5	23.6
NC(=O)C1CCN(C(N)=O)C1 + O = N + NC(=O)N1CCC(C(=O)O)C1	hydrolysis of the C(=O)-N bond	10.3	6.8
NC(=O)C1CCN(C(N)=O)C1 + O = N + NC(=O)C1CCN(C(=O)O)C1	hydrolysis of the C(=O)-N bond	3.6	-3.2
NC(=O)C1CCN(C(N)=O)C1 + ClCl = NC(=O)C1CCN(C(N)=O)C1Cl + Cl	chlorination of a saturated carbon	-133.7	-134.2
NCCC(=O)c1cccc([N+](=O)[O-])c1 + O = NCCC(O)(O)c1cccc([N+](=O)[O-])c1	hydration of the carbonyl group	-31.3	19.9
NCCC(=O)c1cccc([N+](=O)[O-])c1 + CN = CN=C(CCN)c1cccc([N+](=O)[O-])c1 + O	imine formation with methylamine	3.5	8.1
NCCC(=O)c1cccc([N+](=O)[O-])c1 + C = CCCN + O=Cc1cccc([N+](=O)[O-])c1	exchange of groups with methane	44.6	33.0
NCCC(=O)c1cccc([N+](=O)[O-])c1 + O[N+](=O)[O-] = NCCC(=O)c1cccc([N+](=O)[O-])c1[N+](=O)[O-] + O	nitration of the aromatic ring with nitric acid	-59.1	-51.2
O=C(OO)c1ccc(S)cc1 + CSC = O=C(O)c1ccc(S)cc1 + CS(C)=O	oxidation of dimethyl sulfide by the hydroperoxide	-201.9	-201.6
O=C(OO)c1ccc(S)cc1 + O[N+](=O)[O-] = O=C(OO)c1ccc(S)cc1[N+](=O)[O-] + O	nitration of the aromatic ring with nitric acid	-87.7	-81.4
O=C(OO)c1ccc(S)cc1 + C = Cc1ccc(S)cc1 + O=COO	exchange of groups with methane	45.8	32.4
O=C(OO)c1ccc(S)cc1 + ClCl = O=C(OO)c1ccc(S)c(Cl)c1 + Cl	chlorination of the aromatic ring	-118.9	-115.7
COC1CCC(=O)C(Cl)C1 + ClCl = O=C1CCC(OCCl)CC1Cl + Cl	chlorination of a saturated carbon	-133.5	-130.0
COC1CCC(=O)C(Cl)C1 + NO = COC1CCC(=NO)C(Cl)C1 + O	oxime formation	-52.4	-45.9
COC1CCC(=O)C(Cl)C1 + CO = COC1CCC(O)(OC)C(Cl)C1	addition of methanol to the carbonyl group	-49.4	7.5
COC1CCC(=O)C(Cl)C1 + CN = CN=C1CCC(OC)CC1Cl + O	imine formation with methylamine	-9.5	-5.4
CC(C)(C)C1CCC(OC(F)(F)F)CC1C(N)=O + ClCl = CC(C)(CCl)C1CCC(OC(F)(F)F)CC1C(N)=O + Cl	chlorination of a saturated carbon	-117.9	-113.9
CC(C)(C)C1CCC(OC(F)(F)F)CC1C(N)=O + C = CC(C)C + CC1CCC(OC(F)(F)F)CC1C(N)=O	exchange of groups with methane	-2.3	-14.6
CC(C)(C)C1CCC(OC(F)(F)F)CC1C(N)=O + O = CC(C)(C)C1CCC(OC(F)(F)F)CC1C(=O)O + N	hydrolysis of the C(=O)-N bond	4.8	5.9
COC(=O)C1CCN(c2ccccc2)CC1 + ClCl = COC(=O)C1CCN(c2ccccc2)CC1Cl + Cl	chlorination of a saturated carbon	-122.9	-119.0
COC(=O)C1CCN(c2ccccc2)CC1 + O[N+](=O)[O-] = COC(=O)C1CCN(c2cccc([N+](=O)[O-])c2)CC1 + O	nitration of the aromatic ring with nitric acid	-131.8	-125.0
COC(=O)C1CCN(c2ccccc2)CC1 + ClCl = O=C(OCCl)C1CCN(c2ccccc2)CC1 + Cl	chlorination of a saturated carbon	-119.5	-115.5
COC(=O)C1CCN(c2ccccc2)CC1 + ClCl = COC(=O)C1CCN(c2ccccc2Cl)CC1 + Cl	chlorination of the aromatic ring	-120.1	-116.4